# Conformers (computed, gas phase, atoms numbered as in the SMILES, hydrogens last, ±0.004 eV)

## CC(C)[C@@H]1C[C@@H](C#CN[C@@H](S)Oc2nnno2)CC[C@@H]1N

| conformer | shape | ΔE (eV) |
| --- | --- | --- |
| 1 | C1-C2-C4-C5 -65°; C8-N9-C10-S11 170°; N9-C10-S11-H35 -178°; N9-C10-O12-C13 163°; C10-O12-C13-N14 4°; C2 on C4 equatorial; C7 on C6 axial; N21 on C20 axial | 0.000 |
| 2 | C1-C2-C4-C5 45°; C8-N9-C10-S11 178°; N9-C10-S11-H35 -60°; N9-C10-O12-C13 115°; C10-O12-C13-N14 5°; C2 on C4 equatorial; C7 on C6 axial; N21 on C20 axial | 0.048 |
| 3 | C1-C2-C4-C5 -84°; C8-N9-C10-S11 172°; N9-C10-S11-H35 165°; N9-C10-O12-C13 108°; C10-O12-C13-N14 9°; C2 on C4 equatorial; C7 on C6 axial; N21 on C20 axial | 0.071 |
| 4 | C1-C2-C4-C5 -87°; C8-N9-C10-S11 173°; N9-C10-S11-H35 49°; N9-C10-O12-C13 -49°; C10-O12-C13-N14 155°; C2 on C4 equatorial; C7 on C6 axial; N21 on C20 axial | 0.198 |
| 5 | C1-C2-C4-C5 69°; C8-N9-C10-S11 -55°; N9-C10-S11-H35 40°; N9-C10-O12-C13 161°; C10-O12-C13-N14 -8°; C2 on C4 axial; C7 on C6 equatorial; N21 on C20 equatorial | 0.254 |

## CC(C)[C@@H]1C[C@H](C#CN[C@@H](S)Oc2nnno2)CC[C@@H]1N

| conformer | shape | ΔE (eV) |
| --- | --- | --- |
| 1 | C1-C2-C4-C5 175°; C8-N9-C10-S11 176°; N9-C10-S11-H35 55°; N9-C10-O12-C13 -56°; C10-O12-C13-N14 -3°; C2 on C4 equatorial; C7 on C6 equatorial; N21 on C20 axial | 0.000 |
| 2 | C1-C2-C4-C5 176°; C8-N9-C10-S11 -54°; N9-C10-S11-H35 -176°; N9-C10-O12-C13 65°; C10-O12-C13-N14 -1°; C2 on C4 equatorial; C7 on C6 equatorial; N21 on C20 axial | 0.020 |
| 3 | C1-C2-C4-C5 -86°; C8-N9-C10-S11 -56°; N9-C10-S11-H35 42°; N9-C10-O12-C13 64°; C10-O12-C13-N14 0°; C2 on C4 equatorial; C7 on C6 equatorial; N21 on C20 axial | 0.027 |
| 4 | C1-C2-C4-C5 175°; C8-N9-C10-S11 -55°; N9-C10-S11-H35 40°; N9-C10-O12-C13 161°; C10-O12-C13-N14 -7°; C2 on C4 equatorial; C7 on C6 equatorial; N21 on C20 axial | 0.048 |
| 5 | C1-C2-C4-C5 174°; C8-N9-C10-S11 -55°; N9-C10-S11-H35 41°; N9-C10-O12-C13 160°; C10-O12-C13-N14 -8°; C2 on C4 equatorial; C7 on C6 equatorial; N21 on C20 axial | 0.057 |

## CC(C)[C@@H]1C[C@H](C#CN[C@H](S)Oc2nnno2)CC[C@@H]1N

| conformer | shape | ΔE (eV) |
| --- | --- | --- |
| 1 | C1-C2-C4-C5 176°; C8-N9-C10-S11 56°; N9-C10-S11-H35 -43°; N9-C10-O12-C13 -65°; C10-O12-C13-N14 0°; C2 on C4 equatorial; C7 on C6 equatorial; N21 on C20 axial | 0.000 |
| 2 | C1-C2-C4-C5 176°; C8-N9-C10-S11 -176°; N9-C10-S11-H35 66°; N9-C10-O12-C13 -142°; C10-O12-C13-N14 1°; C2 on C4 equatorial; C7 on C6 equatorial; N21 on C20 axial | 0.087 |
| 3 | C1-C2-C4-C5 -62°; C8-N9-C10-S11 179°; N9-C10-S11-H35 -72°; N9-C10-O12-C13 -106°; C10-O12-C13-N14 -11°; C2 on C4 equatorial; C7 on C6 equatorial; N21 on C20 axial | 0.088 |
| 4 | C1-C2-C4-C5 -62°; C8-N9-C10-S11 -169°; N9-C10-S11-H35 156°; N9-C10-O12-C13 -165°; C10-O12-C13-N14 -1°; C2 on C4 equatorial; C7 on C6 equatorial; N21 on C20 axial | 0.142 |
| 5 | C1-C2-C4-C5 178°; C8-N9-C10-S11 50°; N9-C10-S11-H35 164°; N9-C10-O12-C13 -164°; C10-O12-C13-N14 2°; C2 on C4 equatorial; C7 on C6 equatorial; N21 on C20 axial | 0.159 |

## CC(C)[C@@H]1C[C@@H](C#Cn2nnc([N+](=O)[O-])n2)CO1

| conformer | shape | ΔE (eV) |
| --- | --- | --- |
| 1 | C1-C2-C4-C5 55°; N11-C12-N13-O14 -180° | 0.000 |
| 2 | C1-C2-C4-C5 176°; N11-C12-N13-O14 1° | 0.005 |
| 3 | C1-C2-C4-C5 -61°; N11-C12-N13-O14 180° | 0.007 |
| 4 | C1-C2-C4-C5 176°; N11-C12-N13-O14 -3° | 0.009 |
| 5 | C1-C2-C4-C5 176°; N11-C12-N13-O14 -3° | 0.012 |